**Conformers (computed, gas phase, atoms numbered as in the SMILES, hydrogens last, ±0.4 kJ/mol)**

CNc1nncc(C(F)(F)CS[C@@H]2C[C@@]3(C=O)CCCCC[C@H]23)n1

conformer: shape | relative energy (kJ/mol)
1: C1-N2-C3-N4 8°; C6-C7-C8-F9 -4°; C7-C8-C11-S12 -66°; C8-C11-S12-C13 79°; C11-S12-C13-C14 171° | 0.00
2: C1-N2-C3-N4 9°; C6-C7-C8-F9 5°; C7-C8-C11-S12 -61°; C8-C11-S12-C13 92°; C11-S12-C13-C14 -107° | 1.89
3: C1-N2-C3-N4 -172°; C6-C7-C8-F9 121°; C7-C8-C11-S12 64°; C8-C11-S12-C13 -82°; C11-S12-C13-C14 -60° | 2.46
4: C1-N2-C3-N4 -7°; C6-C7-C8-F9 125°; C7-C8-C11-S12 61°; C8-C11-S12-C13 -80°; C11-S12-C13-C14 -52° | 6.20
5: C1-N2-C3-N4 173°; C6-C7-C8-F9 32°; C7-C8-C11-S12 -49°; C8-C11-S12-C13 -61°; C11-S12-C13-C14 -62° | 6.26

CNc1nncc(C(F)(F)CS[C@@H]2C[C@]3(C=O)CCCCC[C@@H]23)n1

1: C1-N2-C3-N4 164°; C6-C7-C8-F9 15°; C7-C8-C11-S12 60°; C8-C11-S12-C13 -89°; C11-S12-C13-C14 -74° | 0.00
2: C1-N2-C3-N4 -177°; C6-C7-C8-F9 -16°; C7-C8-C11-S12 -70°; C8-C11-S12-C13 121°; C11-S12-C13-C14 53° | 3.08
3: C1-N2-C3-N4 174°; C6-C7-C8-F9 108°; C7-C8-C11-S12 55°; C8-C11-S12-C13 80°; C11-S12-C13-C14 -93° | 6.04
4: C1-N2-C3-N4 5°; C6-C7-C8-F9 110°; C7-C8-C11-S12 55°; C8-C11-S12-C13 81°; C11-S12-C13-C14 -91° | 7.21
5: C1-N2-C3-N4 7°; C6-C7-C8-F9 9°; C7-C8-C11-S12 180°; C8-C11-S12-C13 84°; C11-S12-C13-C14 -93° | 14.66

CNc1nncc(C(F)(F)CS[C@@H]2C[C@]3(C=O)CCCCC[C@H]23)n1

1: C1-N2-C3-N4 -171°; C6-C7-C8-F9 115°; C7-C8-C11-S12 65°; C8-C11-S12-C13 -157°; C11-S12-C13-C14 -174° | 0.00
2: C1-N2-C3-N4 -8°; C6-C7-C8-F9 24°; C7-C8-C11-S12 -63°; C8-C11-S12-C13 103°; C11-S12-C13-C14 171°; hydrogen bond N2-H···O17 2.17 Å | 0.17
3: C1-N2-C3-N4 7°; C6-C7-C8-F9 108°; C7-C8-C11-S12 57°; C8-C11-S12-C13 86°; C11-S12-C13-C14 -176° | 3.20
4: C1-N2-C3-N4 7°; C6-C7-C8-F9 5°; C7-C8-C11-S12 179°; C8-C11-S12-C13 89°; C11-S12-C13-C14 -178° | 9.77
5: C1-N2-C3-N4 2°; C6-C7-C8-F9 17°; C7-C8-C11-S12 -59°; C8-C11-S12-C13 -79°; C11-S12-C13-C14 -155° | 12.02

CNc1nncc(/N=C/c2ccccc2[N+](=O)[O-])c1NC(C)=O

1: C1-N2-C3-N4 -7°; C6-C7-N8-C9 -39°; N8-C9-C10-C11 -155°; C14-C15-N16-O17 60°; C7-C19-N20-C21 137°; hydrogen bond N2-H···O23 1.86 Å; hydrogen bond N20-H···O18 2.16 Å | 0.00
2: C1-N2-C3-N4 6°; C6-C7-N8-C9 -46°; N8-C9-C10-C11 -172°; C14-C15-N16-O17 74°; C7-C19-N20-C21 -139°; hydrogen bond N2-H···O23 1.84 Å | 1.85
3: C1-N2-C3-N4 -7°; C6-C7-N8-C9 45°; N8-C9-C10-C11 29°; C14-C15-N16-O17 -151°; C7-C19-N20-C21 139°; hydrogen bond N2-H···O23 1.85 Å | 5.99
4: C1-N2-C3-N4 -7°; C6-C7-N8-C9 -37°; N8-C9-C10-C11 12°; C14-C15-N16-O17 36°; C7-C19-N20-C21 139°; hydrogen bond N2-H···O23 1.86 Å | 10.03

CNc1nncc(/N=C\c2ccccc2[N+](=O)[O-])c1NC(C)=O

1: C1-N2-C3-N4 6°; C6-C7-N8-C9 -117°; N8-C9-C10-C11 54°; C14-C15-N16-O17 -169°; C7-C19-N20-C21 -134°; hydrogen bond N2-H···O23 1.91 Å | 0.00
2: C1-N2-C3-N4 -7°; C6-C7-N8-C9 -103°; N8-C9-C10-C11 56°; C14-C15-N16-O17 25°; C7-C19-N20-C21 134°; hydrogen bond N2-H···O23 1.87 Å; hydrogen bond N20-H···O18 2.11 Å | 5.53
3: C1-N2-C3-N4 7°; C6-C7-N8-C9 -65°; N8-C9-C10-C11 -54°; C14-C15-N16-O17 166°; C7-C19-N20-C21 -132°; hydrogen bond N2-H···O23 1.92 Å | 6.49
4: C1-N2-C3-N4 6°; C6-C7-N8-C9 67°; N8-C9-C10-C11 -108°; C14-C15-N16-O17 -153°; C7-C19-N20-C21 -137°; hydrogen bond N2-H···O23 1.88 Å; hydrogen bond N20-H···O17 2.10 Å | 9.59
5: C1-N2-C3-N4 7°; C6-C7-N8-C9 75°; N8-C9-C10-C11 -94°; C14-C15-N16-O17 19°; C7-C19-N20-C21 -139°; hydrogen bond N2-H···O23 1.86 Å; hydrogen bond N20-H···O18 2.11 Å | 10.25

CNc1nncc(NCC(F)(F)c2nnn(C(C)=O)n2)c1C

1: C1-N2-C3-N4 117°; C6-C7-N8-C9 30°; C7-N8-C9-C10 76°; N8-C9-C10-F11 179°; C9-C10-C13-N14 95° | 0.00
2: C1-N2-C3-N4 -114°; C6-C7-N8-C9 22°; C7-N8-C9-C10 75°; N8-C9-C10-F11 166°; C9-C10-C13-N14 -79° | 10.36
3: C1-N2-C3-N4 -10°; C6-C7-N8-C9 11°; C7-N8-C9-C10 -161°; N8-C9-C10-F11 -180°; C9-C10-C13-N14 -173°; hydrogen bond N8-H···N20 2.20 Å | 12.72
4: C1-N2-C3-N4 10°; C6-C7-N8-C9 -18°; C7-N8-C9-C10 -82°; N8-C9-C10-F11 -59°; C9-C10-C13-N14 -178° | 14.47